## Conformers (computed, gas phase, atoms numbered as in the SMILES, hydrogens last, ±0.1 kcal/mol)

### O=CC/C=N/CCl

| conformer | shape | energy above the lowest (kcal/mol) |
| --- | --- | --- |
| 1 | O1-C2-C3-C4 -2°; C2-C3-C4-N5 -126°; C4-N5-C6-Cl7 115° | 0.00 |
| 2 | O1-C2-C3-C4 -124°; C2-C3-C4-N5 -90°; C4-N5-C6-Cl7 -112° | 0.87 |
| 3 | O1-C2-C3-C4 -113°; C2-C3-C4-N5 -99°; C4-N5-C6-Cl7 117° | 0.92 |
| 4 | O1-C2-C3-C4 -133°; C2-C3-C4-N5 10°; C4-N5-C6-Cl7 -115° | 0.94 |

### CO[C@](O)(CO)CCC(C)=O

| conformer | shape | energy above the lowest (kcal/mol) |
| --- | --- | --- |
| 1 | C1-O2-C3-O4 -56°; O2-C3-O4-H15 -147°; O2-C3-C5-O6 173°; C3-C5-O6-H18 81°; O2-C3-C7-C8 56°; hydrogen bond O4-H···O6 2.21 Å; hydrogen bond O6-H···O11 1.97 Å | 0.00 |
| 2 | C1-O2-C3-O4 42°; O2-C3-O4-H15 110°; O2-C3-C5-O6 166°; C3-C5-O6-H18 -47°; O2-C3-C7-C8 171°; hydrogen bond O4-H···O11 1.87 Å; hydrogen bond O6-H···O4 2.14 Å | 0.62 |
| 3 | C1-O2-C3-O4 -59°; O2-C3-O4-H15 -75°; O2-C3-C5-O6 62°; C3-C5-O6-H18 -60°; O2-C3-C7-C8 173°; hydrogen bond O4-H···O6 2.22 Å | 1.57 |
| 4 | C1-O2-C3-O4 -66°; O2-C3-O4-H15 -55°; O2-C3-C5-O6 -64°; C3-C5-O6-H18 -78°; O2-C3-C7-C8 -177°; hydrogen bond O6-H···O11 1.92 Å | 2.20 |
| 5 | C1-O2-C3-O4 63°; O2-C3-O4-H15 78°; O2-C3-C5-O6 -53°; C3-C5-O6-H18 -178°; O2-C3-C7-C8 -166°; hydrogen bond O4-H···O11 1.98 Å | 2.60 |